Computed bonds broken and formed (gas phase, 298.15 K, bond dissociation enthalpies in kJ/mol, from a machine-learned potential, ±2 kJ/mol)

CC(C)CC(=O)C=CCC(N)=O + N → CC(C)CC(=O)C=CCN + NC=O
Broken: C-C in CC(C)CC(=O)C=CCC(N)=O 298.8, N-H in N 448.6
Formed: C-N in CC(C)CC(=O)C=CCN 285.9, C-H in NC=O 392.6
ΔH = 747.4 - 678.5 = 68.9 kJ/mol

NCc1ncccc1Cc1ccccc1 + F → NF + Cc1ncccc1Cc1ccccc1
Broken: N-C in NCc1ncccc1Cc1ccccc1 315.2, F-H in F 570.3
Formed: N-F in NF 291.8, C-H in Cc1ncccc1Cc1ccccc1 381.4
ΔH = 885.5 - 673.2 = 212.3 kJ/mol